Calculated bond strengths of C#Cc1cc(NC(C)=O)on1 (isolated molecules, 298.15 K, ±0.5 kcal/mol)

{"bond": "C-N", "radicals_formed": "C#Cc1cc([NH])on1 + acetyl radical, C[C]=O", "bond_dissociation_enthalpy_kcal_per_mol": 78.8}
{"bond": "C-C", "radicals_formed": "C#Cc1cc(N[C]=O)on1 + methyl radical, [CH3]", "bond_dissociation_enthalpy_kcal_per_mol": 90.5}
{"bond": "N-H", "radicals_formed": "C#Cc1cc([N]C(C)=O)on1 + hydrogen atom, [H]", "bond_dissociation_enthalpy_kcal_per_mol": 94.6}
{"bond": "C-H", "radicals_formed": "C#Cc1cc(NC([CH2])=O)on1 + hydrogen atom, [H]", "bond_dissociation_enthalpy_kcal_per_mol": 97.9}
{"bond": "C-N", "radicals_formed": "C#Cc1c[c]on1 + CC([NH])=O", "bond_dissociation_enthalpy_kcal_per_mol": 117.8}
{"bond": "C-H", "radicals_formed": "C#Cc1[c]c(NC(C)=O)on1 + hydrogen atom, [H]", "bond_dissociation_enthalpy_kcal_per_mol": 123.5}
{"bond": "C-H", "radicals_formed": "[C]#Cc1cc(NC(C)=O)on1 + hydrogen atom, [H]", "bond_dissociation_enthalpy_kcal_per_mol": 134.0}
{"bond": "C-C", "radicals_formed": "[C]#C + CC(=O)Nc1c[c]no1", "bond_dissociation_enthalpy_kcal_per_mol": 141.0}